Conformers (calculated, gas phase, atoms numbered as in the SMILES, hydrogens last, ±0.004 eV):

C=C[C@@H](O)CCF:

conformer	shape	energy above the lowest (eV)
1	C1-C2-C3-O4 121°; C2-C3-O4-H12 -58°; C2-C3-C5-C6 177°; C3-C5-C6-F7 -65°	0.000
2	C1-C2-C3-O4 -2°; C2-C3-O4-H12 81°; C2-C3-C5-C6 -57°; C3-C5-C6-F7 -61°	0.032
3	C1-C2-C3-O4 4°; C2-C3-O4-H12 55°; C2-C3-C5-C6 172°; C3-C5-C6-F7 -67°	0.048
4	C1-C2-C3-O4 118°; C2-C3-O4-H12 -49°; C2-C3-C5-C6 -64°; C3-C5-C6-F7 72°	0.051
5	C1-C2-C3-O4 -13°; C2-C3-O4-H12 -59°; C2-C3-C5-C6 57°; C3-C5-C6-F7 58°	0.061

COC(=O)CC(=C=O)Oc1ccccc1:

conformer	shape	energy above the lowest (eV)
1	C1-O2-C3-O4 4°; O2-C3-C5-C6 94°; C3-C5-C6-C7 113°; C5-C6-O9-C10 86°; C6-O9-C10-C11 -163°	0.000
2	C1-O2-C3-O4 4°; O2-C3-C5-C6 71°; C3-C5-C6-C7 -118°; C5-C6-O9-C10 -88°; C6-O9-C10-C11 160°	0.031
3	C1-O2-C3-O4 -4°; O2-C3-C5-C6 -72°; C3-C5-C6-C7 117°; C5-C6-O9-C10 89°; C6-O9-C10-C11 -163°	0.031
4	C1-O2-C3-O4 0°; O2-C3-C5-C6 149°; C3-C5-C6-C7 110°; C5-C6-O9-C10 118°; C6-O9-C10-C11 168°	0.054

CSC[C@@]1(C(C)(C)CS(N)(=O)=O)OCCCN1/C=N/OC(F)F:

conformer	shape	energy above the lowest (eV)
1	C1-S2-C3-C4 -140°; S2-C3-C4-C5 170°; C3-C4-C5-C6 53°; C4-C5-C8-S9 165°; C5-C8-S9-N10 170°	0.000
2	C1-S2-C3-C4 -139°; S2-C3-C4-C5 174°; C3-C4-C5-C6 51°; C4-C5-C8-S9 -69°; C5-C8-S9-N10 -156°	0.006
3	C1-S2-C3-C4 -71°; S2-C3-C4-C5 -57°; C3-C4-C5-C6 -41°; C4-C5-C8-S9 164°; C5-C8-S9-N10 -78°	0.064
4	C1-S2-C3-C4 168°; S2-C3-C4-C5 43°; C3-C4-C5-C6 -72°; C4-C5-C8-S9 -171°; C5-C8-S9-N10 77°	0.070
5	C1-S2-C3-C4 -140°; S2-C3-C4-C5 170°; C3-C4-C5-C6 -48°; C4-C5-C8-S9 -65°; C5-C8-S9-N10 -164°	0.086

C=C(C)CC(=O)O/N=C/[Si](C)(C)C:

conformer	shape	energy above the lowest (eV)
1	C1-C2-C4-C5 111°; C2-C4-C5-O6 80°; C4-C5-O7-N8 177°; C5-O7-N8-C9 180°; N8-C9-Si10-C11 -120°	0.000
2	C1-C2-C4-C5 112°; C2-C4-C5-O6 -3°; C4-C5-O7-N8 0°; C5-O7-N8-C9 180°; N8-C9-Si10-C11 0°	0.001
3	C1-C2-C4-C5 115°; C2-C4-C5-O6 -12°; C4-C5-O7-N8 175°; C5-O7-N8-C9 175°; N8-C9-Si10-C11 -126°	0.001
4	C1-C2-C4-C5 -14°; C2-C4-C5-O6 105°; C4-C5-O7-N8 -3°; C5-O7-N8-C9 173°; N8-C9-Si10-C11 119°	0.003
5	C1-C2-C4-C5 122°; C2-C4-C5-O6 104°; C4-C5-O7-N8 177°; C5-O7-N8-C9 -179°; N8-C9-Si10-C11 -121°	0.006

C[Si](C)(C)[C@@H](C=O)CN:

conformer	shape	energy above the lowest (eV)
1	C1-Si2-C5-C6 53°; Si2-C5-C6-O7 106°; Si2-C5-C8-N9 174°; C5-C8-N9-H23 -172°	0.000
2	C1-Si2-C5-C6 54°; Si2-C5-C6-O7 104°; Si2-C5-C8-N9 178°; C5-C8-N9-H23 62°	0.020
3	C1-Si2-C5-C6 34°; Si2-C5-C6-O7 102°; Si2-C5-C8-N9 55°; C5-C8-N9-H23 67°	0.031
4	C1-Si2-C5-C6 61°; Si2-C5-C6-O7 -85°; Si2-C5-C8-N9 -179°; C5-C8-N9-H23 -62°	0.047
5	C1-Si2-C5-C6 -171°; Si2-C5-C6-O7 112°; Si2-C5-C8-N9 -57°; C5-C8-N9-H23 -54°	0.076

C=CC(O)(O)CC(=C)C:

conformer	shape	energy above the lowest (eV)
1	C1-C2-C3-O4 139°; C2-C3-O4-H13 166°; C2-C3-O5-H14 62°; C2-C3-C6-C7 -173°; C3-C6-C7-C8 91°	0.000
2	C1-C2-C3-O4 -1°; C2-C3-O4-H13 -178°; C2-C3-O5-H14 56°; C2-C3-C6-C7 53°; C3-C6-C7-C8 -112°	0.094
3	C1-C2-C3-O4 -118°; C2-C3-O4-H13 55°; C2-C3-O5-H14 -176°; C2-C3-C6-C7 -51°; C3-C6-C7-C8 117°	0.096
4	C1-C2-C3-O4 -139°; C2-C3-O4-H13 -169°; C2-C3-O5-H14 -60°; C2-C3-C6-C7 164°; C3-C6-C7-C8 37°	0.102
5	C1-C2-C3-O4 -14°; C2-C3-O4-H13 -58°; C2-C3-O5-H14 -177°; C2-C3-C6-C7 -56°; C3-C6-C7-C8 115°	0.105